Geometry and vibrations (calculated, gas phase, Å, at the energy minimum)

N#C[C@H]1CCC[C@@H]1ON=O, C6H8N2O2

Harmonic vibrations (cm^-1): 21, 45, 82, 137, 167, 212, 269, 324, 414, 457, 520, 623, 711, 744, 786, 816, 841, 903, 920, 948, 979, 1039, 1073, 1083, 1123, 1184, 1220, 1240, 1288, 1299, 1308, 1338, 1358, 1362, 1391, 1485, 1495, 1519, 1711, 2290, 3074, 3081, 3086, 3097, 3107, 3120, 3136, 3145
Zero-point energy: 3.817 eV
Entropy at 298.15 K (vibrations below 60 cm^-1 counted as 60): 411.6 J/(mol K)
Rotational constants (GHz): 2.279, 0.898, 0.770

18
N#C[C@H]1CCC[C@@H]1ON=O
H -0.0359 -1.3786 -1.9859
O 3.6665 1.0158 0.6459
H 0.4381 -0.2914 1.9267
C -0.4173 0.6273 -1.1984
C -0.2918 -1.4215 0.1743
H 0.6905 -1.8888 0.1638
C -0.6557 -0.8987 -1.2327
N -2.5916 0.5903 1.8453
C -0.2087 -0.1649 1.0596
H 0.1360 0.9988 -2.0570
H -1.0068 -2.1430 0.5606
H 0.2603 1.9089 0.4638
O 1.7277 0.5986 -0.1632
H -1.3647 1.1624 -1.1492
C -1.5340 0.2519 1.5218
N 2.5349 1.2593 0.8115
C 0.3454 0.8905 0.0896
H -1.6927 -1.1168 -1.4764

N#C[C@H]1CCC[C@@H]1OP(=O)(O)O, C6H10NO4P

Harmonic vibrations (cm^-1): 25, 32, 78, 84, 139, 163, 168, 223, 256, 293, 312, 389, 399, 435, 479, 494, 532, 552, 676, 742, 798, 830, 850, 901, 907, 937, 949, 961, 988, 1046, 1056, 1070, 1072, 1093, 1107, 1182, 1216, 1245, 1283, 1308, 1312, 1329, 1344, 1362, 1372, 1403, 1484, 1496, 1518, 2289, 3075, 3080, 3084, 3101, 3108, 3119, 3136, 3143, 3851, 3859
Zero-point energy: 4.633 eV
Entropy at 298.15 K (vibrations below 60 cm^-1 counted as 60): 466.6 J/(mol K)
Rotational constants (GHz): 1.528, 0.538, 0.488

22
N#C[C@H]1CCC[C@@H]1OP(=O)(O)O
H -2.9812 -0.9974 -0.0972
C -1.9355 -1.1931 -0.3262
O 2.5010 1.7108 -1.1488
H 3.8247 -1.1760 -0.3947
O 3.3606 -0.6238 -1.0293
P 2.3978 0.3844 -0.2968
C -0.2053 0.5474 -0.3569
H -2.1011 0.7397 -1.3342
N -2.4285 1.8441 1.9063
H -1.8889 -2.1443 -0.8502
H 3.0700 2.3586 -0.7243
H -0.0466 1.6116 -0.5230
H -1.6795 -1.5315 1.8386
H -0.9850 -0.3536 -2.1428
C -1.5886 1.1232 1.5705
O 2.6460 0.5508 1.1301
H -0.2569 -1.9004 0.8635
C -0.5540 0.2002 1.0995
C -1.1054 -1.2269 0.9674
O 0.9930 -0.1687 -0.7275
H 0.3173 0.2796 1.7476
C -1.3538 -0.0348 -1.1715

N#C[C@H]1CCC[C@@H]1O[N+](=O)[O-], C6H8N2O3

Harmonic vibrations (cm^-1): 30, 70, 99, 116, 148, 225, 252, 320, 383, 447, 520, 618, 649, 694, 772, 784, 808, 847, 869, 912, 923, 941, 966, 1009, 1067, 1090, 1116, 1185, 1208, 1249, 1270, 1308, 1310, 1321, 1340, 1355, 1368, 1405, 1486, 1497, 1517, 1707, 2291, 3074, 3075, 3086, 3111, 3122, 3134, 3138, 3144
Zero-point energy: 3.991 eV
Entropy at 298.15 K (vibrations below 60 cm^-1 counted as 60): 417.4 J/(mol K)
Rotational constants (GHz): 1.927, 0.800, 0.659

19
N#C[C@H]1CCC[C@@H]1O[N+](=O)[O-]
C -0.7487 0.8436 -1.0599
O -0.2623 -1.7315 0.2661
H 2.3016 0.1657 -0.1552
H 1.6230 -1.2028 -1.0208
N 0.4067 2.7988 1.5686
O -1.0782 -1.6388 2.3520
H 0.8383 -0.5545 1.5659
C -0.0757 1.8620 1.0919
H -1.3483 0.0211 -1.4478
H -1.2268 1.7799 -1.3360
H -1.5759 0.4244 0.9502
C 0.3849 -0.4805 0.5827
H 1.1823 1.7071 -1.4829
N -1.0464 -2.2555 1.3164
C 1.3807 -0.2486 -0.5586
H 0.7639 0.3938 -2.5711
C -0.6346 0.6645 0.4604
O -1.5854 -3.2808 1.0184
C 0.7010 0.7321 -1.5403

N#C[C@H]1CCC[C@@H]1[N+](=O)[O-], C6H8N2O2

Harmonic vibrations (cm^-1): 26, 49, 138, 145, 225, 279, 313, 414, 446, 541, 587, 680, 728, 766, 840, 871, 899, 928, 950, 953, 992, 1055, 1092, 1112, 1184, 1203, 1239, 1283, 1287, 1320, 1337, 1342, 1364, 1382, 1409, 1493, 1499, 1514, 1614, 2291, 3062, 3074, 3075, 3118, 3125, 3137, 3140, 3154
Zero-point energy: 3.886 eV
Entropy at 298.15 K (vibrations below 60 cm^-1 counted as 60): 395.7 J/(mol K)
Rotational constants (GHz): 2.124, 1.032, 0.902

18
N#C[C@H]1CCC[C@@H]1[N+](=O)[O-]
H 1.4243 -1.3540 0.2610
O -0.1298 -1.6120 -2.0363
N 1.1326 3.0602 -0.1538
N -1.0113 -0.8256 -1.7242
H -1.3017 1.0658 -0.9550
C -0.7085 0.2027 -0.6741
H 2.2519 0.0400 0.9744
C 0.9971 1.9321 -0.3697
H 0.1965 -0.9466 2.3759
C 0.8037 0.4998 -0.6093
H 0.1549 0.7821 2.0393
H 1.2964 0.2307 -1.5405
C -1.0968 -0.3809 0.7048
H -1.3287 -1.4392 0.5884
C 0.1487 -0.2072 1.5802
O -2.1517 -0.8354 -2.1542
C 1.3021 -0.3225 0.5897
H -1.9797 0.1098 1.1037

NC(=O)[C@H]1CCC[C@H]1Br, C6H10BrNO

Harmonic vibrations (cm^-1): 50, 89, 118, 156, 237, 267, 284, 388, 437, 467, 564, 592, 714, 743, 760, 806, 812, 905, 926, 963, 992, 1034, 1068, 1112, 1138, 1167, 1214, 1237, 1249, 1282, 1297, 1304, 1330, 1342, 1358, 1438, 1484, 1495, 1513, 1636, 1764, 3062, 3075, 3079, 3085, 3101, 3122, 3132, 3144, 3583, 3712
Zero-point energy: 4.329 eV
Entropy at 298.15 K (vibrations below 60 cm^-1 counted as 60): 403.7 J/(mol K)
Rotational constants (GHz): 1.614, 0.925, 0.690

19
NC(=O)[C@H]1CCC[C@H]1Br
H -1.7725 1.0709 -0.8074
H -0.3495 -1.1570 -1.4842
H -0.4796 1.1590 -2.0017
C -0.7027 0.9502 -0.9558
O -1.4910 -0.3199 1.4205
C -1.0447 -1.0366 0.5444
H 0.5672 2.6898 -0.5993
H 2.1870 1.4551 0.6585
Br 2.1280 -1.7677 0.5238
C 1.2067 0.9865 0.6113
H -0.5075 2.3115 0.7412
C 1.2149 -0.2445 -0.2784
C -0.2565 -0.4839 -0.6323
H 1.7679 -0.0633 -1.1973
H 0.9123 0.6984 1.6184
C 0.1229 1.8763 -0.0285
H -1.6064 -2.7858 1.3741
N -1.2535 -2.3830 0.5229
H -0.6428 -2.9561 -0.0302